**Hydration of the carbonyl group with O by substituent (computed, isolated molecules, 298.15 K, machine-learned potential, ±3 kJ/mol)**

substituent: molecule; product; reaction enthalpy (kJ/mol)
4-aminophenyl: C=C(C)CC(=O)Cc1ccc(N)cc1; C=C(C)CC(O)(O)Cc1ccc(N)cc1; -28.2
2-hydroxyethyl: C=C(C)CC(=O)CCCO; C=C(C)CC(O)(O)CCCO; -17.3
ethyl: C=C(C)CC(=O)CCC; C=C(C)CC(O)(O)CCC; -24.4
H: C=C(C)CC(C)=O; C=C(C)CC(C)(O)O; -28.5
trifluoromethoxy: C=C(C)CC(=O)COC(F)(F)F; C=C(C)CC(O)(O)COC(F)(F)F; -28.2